## Conformers, calculated (gas phase, atoms numbered as in the SMILES, hydrogens last, machine-learned potential, ±0.1 kcal/mol)

### C[Si](C)(C[C@H](O)c1ccnnc1)C1CCCC1

conformer: shape | energy above the lowest (kcal/mol)
- 1: C1-Si2-C4-C5 -42°; Si2-C4-C5-O6 -56°; C4-C5-O6-H27 178°; C4-C5-C7-C8 85°; C1-Si2-C13-C14 176° | 0.00
- 2: C1-Si2-C4-C5 -166°; Si2-C4-C5-O6 64°; C4-C5-O6-H27 53°; C4-C5-C7-C8 113°; C1-Si2-C13-C14 -58° | 0.08
- 3: C1-Si2-C4-C5 -41°; Si2-C4-C5-O6 -55°; C4-C5-O6-H27 -180°; C4-C5-C7-C8 -100°; C1-Si2-C13-C14 60° | 0.42
- 4: C1-Si2-C4-C5 -40°; Si2-C4-C5-O6 -55°; C4-C5-O6-H27 -179°; C4-C5-C7-C8 -101°; C1-Si2-C13-C14 59° | 0.45
- 5: C1-Si2-C4-C5 -63°; Si2-C4-C5-O6 -177°; C4-C5-O6-H27 179°; C4-C5-C7-C8 63°; C1-Si2-C13-C14 -63° | 0.55

### C[Si](C)(C/C=C/[C@H]1CNC[C@H]2CCCCCC[C@H]21)c1ccnnc1

- 1: C1-Si2-C4-C5 65°; Si2-C4-C5-C6 -101°; C5-C6-C7-C8 -153°; C1-Si2-C19-C20 -176°; C6 on C7 equatorial; C12 on C11 equatorial; C17 on C18 axial | 0.00
- 2: C1-Si2-C4-C5 169°; Si2-C4-C5-C6 112°; C5-C6-C7-C8 2°; C1-Si2-C19-C20 139°; C6 on C7 equatorial; C12 on C11 equatorial; C17 on C18 axial | 0.20
- 3: C1-Si2-C4-C5 -177°; Si2-C4-C5-C6 -93°; C5-C6-C7-C8 -3°; C1-Si2-C19-C20 152°; C6 on C7 equatorial; C12 on C11 equatorial; C17 on C18 axial | 0.56
- 4: C1-Si2-C4-C5 -66°; Si2-C4-C5-C6 103°; C5-C6-C7-C8 121°; C1-Si2-C19-C20 -4°; C6 on C7 equatorial; C12 on C11 equatorial; C17 on C18 axial | 1.06
- 5: C1-Si2-C4-C5 -53°; Si2-C4-C5-C6 -104°; C5-C6-C7-C8 -156°; C1-Si2-C19-C20 -11°; C6 on C7 equatorial; C12 on C11 equatorial; C17 on C18 axial | 2.27

### C[Si](C)(C/C=C/c1cccc(C(F)(F)F)c1)c1ccccc1

- 1: C1-Si2-C4-C5 -165°; Si2-C4-C5-C6 -98°; C5-C6-C7-C8 163°; C10-C11-C12-F13 -7°; C1-Si2-C17-C18 -162° | 0.00
- 2: C1-Si2-C4-C5 -166°; Si2-C4-C5-C6 -101°; C5-C6-C7-C8 158°; C10-C11-C12-F13 -95°; C1-Si2-C17-C18 -156° | 0.03
- 3: C1-Si2-C4-C5 -164°; Si2-C4-C5-C6 -100°; C5-C6-C7-C8 156°; C10-C11-C12-F13 -87°; C1-Si2-C17-C18 -143° | 0.23
- 4: C1-Si2-C4-C5 -180°; Si2-C4-C5-C6 -88°; C5-C6-C7-C8 25°; C10-C11-C12-F13 2°; C1-Si2-C17-C18 -29° | 0.28
- 5: C1-Si2-C4-C5 -168°; Si2-C4-C5-C6 -98°; C5-C6-C7-C8 -13°; C10-C11-C12-F13 -82°; C1-Si2-C17-C18 -164° | 0.54

### C[Si](C)(C/C=C/c1cn[nH]c1)c1noc(OC(=O)C2CCC2)n1

- 1: C1-Si2-C4-C5 -158°; Si2-C4-C5-C6 -98°; C5-C6-C7-C8 166°; C1-Si2-C12-N13 -109°; O14-C15-O16-C17 -90° | 0.00
- 2: C1-Si2-C4-C5 74°; Si2-C4-C5-C6 -98°; C5-C6-C7-C8 166°; C1-Si2-C12-N13 13°; O14-C15-O16-C17 -95° | 0.07
- 3: C1-Si2-C4-C5 -63°; Si2-C4-C5-C6 -101°; C5-C6-C7-C8 -1°; C1-Si2-C12-N13 4°; O14-C15-O16-C17 98° | 1.73
- 4: C1-Si2-C4-C5 -177°; Si2-C4-C5-C6 -104°; C5-C6-C7-C8 178°; C1-Si2-C12-N13 117°; O14-C15-O16-C17 -89° | 2.02
- 5: C1-Si2-C4-C5 -56°; Si2-C4-C5-C6 -20°; C5-C6-C7-C8 -12°; C1-Si2-C12-N13 -162°; O14-C15-O16-C17 -121° | 2.31

### C[Si](C)(C/C=N/O)[C@H]1CC[C@@H]2C[C@H](S(C)(=O)=O)[C@@H]21

- 1: C1-Si2-C4-C5 -51°; Si2-C4-C5-N6 -101°; C5-N6-O7-H28 178°; C1-Si2-C8-C9 60°; C12-C13-S14-C15 79° | 0.00
- 2: C1-Si2-C4-C5 174°; Si2-C4-C5-N6 37°; C5-N6-O7-H28 -174°; C1-Si2-C8-C9 58°; C12-C13-S14-C15 77° | 0.31
- 3: C1-Si2-C4-C5 -66°; Si2-C4-C5-N6 101°; C5-N6-O7-H28 -178°; C1-Si2-C8-C9 56°; C12-C13-S14-C15 79° | 0.46
- 4: C1-Si2-C4-C5 -173°; Si2-C4-C5-N6 -97°; C5-N6-O7-H28 178°; C1-Si2-C8-C9 -169°; C12-C13-S14-C15 79° | 0.52

### C[Si](C)(C/C=N\O)[C@H]1CC[C@H]2C[C@H](S(C)(=O)=O)[C@H]21

- 1: C1-Si2-C4-C5 -166°; Si2-C4-C5-N6 -111°; C5-N6-O7-H28 -177°; C1-Si2-C8-C9 -178°; C12-C13-S14-C15 73° | 0.00
- 2: C1-Si2-C4-C5 -170°; Si2-C4-C5-N6 -96°; C5-N6-O7-H28 -176°; C1-Si2-C8-C9 -54°; C12-C13-S14-C15 69° | 0.86
- 3: C1-Si2-C4-C5 168°; Si2-C4-C5-N6 -95°; C5-N6-O7-H28 -173°; C1-Si2-C8-C9 56°; C12-C13-S14-C15 -67° | 0.96
- 4: C1-Si2-C4-C5 -68°; Si2-C4-C5-N6 -93°; C5-N6-O7-H28 -178°; C1-Si2-C8-C9 179°; C12-C13-S14-C15 71° | 1.25